Tautomeric equilibria, calculated (isolated molecules, 298.15 K, ±1 to 3 kJ/mol)

tautomer A	tautomer B	ΔH (A to B) (kJ/mol)	ΔG (A to B) (kJ/mol)
C=CC(OC(=O)CC(F)F)[Si](C)(C)C	C=CC(OC(O)=CC(F)F)[Si](C)(C)C	100.2	98.8
CCC(=O)c1ccccc1	CC=C(O)c1ccccc1	47.6	45.4
O=CC1C=C1	OC=C1C=C1	83.7	82.4
C=CCS(=O)(=O)NCOC(C)=O	C=CCS(=O)(=O)NCOC(=C)O	111.5	113.1